**Calculated bond strengths (gas phase, 298.15 K, some bonds left out, ±0.5 kcal/mol)**

C=CCC(=O)Nc1cccc(SC)c1

{"bond": "C-C", "radicals_formed": "[CH]=C + [CH2]C(=O)Nc1cccc(SC)c1", "bond_dissociation_enthalpy_kcal_per_mol": 97.2}
{"bond": "C-C", "radicals_formed": "[CH2]C=C + CSc1cccc(N[C]=O)c1", "bond_dissociation_enthalpy_kcal_per_mol": 73.6}
{"bond": "C-N", "radicals_formed": "C=CC[C]=O + CSc1cccc([NH])c1", "bond_dissociation_enthalpy_kcal_per_mol": 84.8}
{"bond": "C-N", "radicals_formed": "C=CCC([NH])=O + CSc1c[c]ccc1", "bond_dissociation_enthalpy_kcal_per_mol": 112.5}
{"bond": "C-S", "radicals_formed": "C=CCC(=O)Nc1c[c]ccc1 + C[S]", "bond_dissociation_enthalpy_kcal_per_mol": 87.1}
{"bond": "C-S", "radicals_formed": "C=CCC(=O)Nc1cccc([S])c1 + [CH3]", "bond_dissociation_enthalpy_kcal_per_mol": 68.0}
{"bond": "C-H", "radicals_formed": "[CH]=CCC(=O)Nc1cccc(SC)c1 + [H]", "bond_dissociation_enthalpy_kcal_per_mol": 111.8}
{"bond": "C-H", "radicals_formed": "C=[C]CC(=O)Nc1cccc(SC)c1 + [H]", "bond_dissociation_enthalpy_kcal_per_mol": 108.2}
{"bond": "C-H", "radicals_formed": "C=C[CH]C(=O)Nc1cccc(SC)c1 + [H]", "bond_dissociation_enthalpy_kcal_per_mol": 82.3}
{"bond": "N-H", "radicals_formed": "C=CCC(=O)[N]c1cccc(SC)c1 + [H]", "bond_dissociation_enthalpy_kcal_per_mol": 97.4}
{"bond": "C-H", "radicals_formed": "C=CCC(=O)Nc1[c]ccc(SC)c1 + [H]", "bond_dissociation_enthalpy_kcal_per_mol": 113.9}
{"bond": "C-H", "radicals_formed": "C=CCC(=O)Nc1c[c]cc(SC)c1 + [H]", "bond_dissociation_enthalpy_kcal_per_mol": 112.7}
{"bond": "C-H", "radicals_formed": "C=CCC(=O)Nc1cc[c]c(SC)c1 + [H]", "bond_dissociation_enthalpy_kcal_per_mol": 113.7}
{"bond": "C-H", "radicals_formed": "[CH2]Sc1cccc(NC(=O)CC=C)c1 + [H]", "bond_dissociation_enthalpy_kcal_per_mol": 94.5}
{"bond": "C-H", "radicals_formed": "C=CCC(=O)Nc1[c]c(SC)ccc1 + [H]", "bond_dissociation_enthalpy_kcal_per_mol": 112.1}

O=CC(CCl)Cc1ccc(C(F)(F)F)cc1

{"bond": "C-C", "radicals_formed": "[CH]=O + FC(F)(F)c1ccc(C[CH]CCl)cc1", "bond_dissociation_enthalpy_kcal_per_mol": 80.6}
{"bond": "C-C", "radicals_formed": "O=C[CH]Cc1ccc(C(F)(F)F)cc1 + [CH2]Cl", "bond_dissociation_enthalpy_kcal_per_mol": 78.5}
{"bond": "C-Cl", "radicals_formed": "[CH2]C(C=O)Cc1ccc(C(F)(F)F)cc1 + [Cl]", "bond_dissociation_enthalpy_kcal_per_mol": 84.6}
{"bond": "C-C", "radicals_formed": "O=C[CH]CCl + [CH2]c1ccc(C(F)(F)F)cc1", "bond_dissociation_enthalpy_kcal_per_mol": 69.6}
{"bond": "C-C", "radicals_formed": "[CH2]C(C=O)CCl + FC(F)(F)c1cc[c]cc1", "bond_dissociation_enthalpy_kcal_per_mol": 104.4}
{"bond": "C-C", "radicals_formed": "O=CC(CCl)Cc1cc[c]cc1 + F[C](F)F", "bond_dissociation_enthalpy_kcal_per_mol": 110.8}
{"bond": "C-F", "radicals_formed": "O=CC(CCl)Cc1ccc([C](F)F)cc1 + [F]", "bond_dissociation_enthalpy_kcal_per_mol": 119.5}
{"bond": "C-H", "radicals_formed": "O=[C]C(CCl)Cc1ccc(C(F)(F)F)cc1 + [H]", "bond_dissociation_enthalpy_kcal_per_mol": 89.5}
{"bond": "C-H", "radicals_formed": "O=C[C](CCl)Cc1ccc(C(F)(F)F)cc1 + [H]", "bond_dissociation_enthalpy_kcal_per_mol": 87.9}
{"bond": "C-H", "radicals_formed": "O=CC([CH]Cl)Cc1ccc(C(F)(F)F)cc1 + [H]", "bond_dissociation_enthalpy_kcal_per_mol": 98.0}
{"bond": "C-H", "radicals_formed": "O=CC([CH]c1ccc(C(F)(F)F)cc1)CCl + [H]", "bond_dissociation_enthalpy_kcal_per_mol": 89.8}
{"bond": "C-H", "radicals_formed": "O=CC(CCl)Cc1[c]cc(C(F)(F)F)cc1 + [H]", "bond_dissociation_enthalpy_kcal_per_mol": 113.0}
{"bond": "C-H", "radicals_formed": "O=CC(CCl)Cc1c[c]c(C(F)(F)F)cc1 + [H]", "bond_dissociation_enthalpy_kcal_per_mol": 114.2}

OCc1ccc2ccccc2c1

{"bond": "C-O", "radicals_formed": "[OH] + [CH2]c1ccc2ccccc2c1", "bond_dissociation_enthalpy_kcal_per_mol": 80.7}
{"bond": "C-C", "radicals_formed": "[CH2]O + [c]1ccc2ccccc2c1", "bond_dissociation_enthalpy_kcal_per_mol": 99.7}
{"bond": "O-H", "radicals_formed": "[O]Cc1ccc2ccccc2c1 + [H]", "bond_dissociation_enthalpy_kcal_per_mol": 105.5}
{"bond": "C-H", "radicals_formed": "O[CH]c1ccc2ccccc2c1 + [H]", "bond_dissociation_enthalpy_kcal_per_mol": 82.5}
{"bond": "C-H", "radicals_formed": "OCc1[c]cc2ccccc2c1 + [H]", "bond_dissociation_enthalpy_kcal_per_mol": 113.3}
{"bond": "C-H", "radicals_formed": "OCc1c[c]c2ccccc2c1 + [H]", "bond_dissociation_enthalpy_kcal_per_mol": 113.0}
{"bond": "C-H", "radicals_formed": "OCc1ccc2[c]cccc2c1 + [H]", "bond_dissociation_enthalpy_kcal_per_mol": 113.1}
{"bond": "C-H", "radicals_formed": "OCc1ccc2c[c]ccc2c1 + [H]", "bond_dissociation_enthalpy_kcal_per_mol": 112.8}
{"bond": "C-H", "radicals_formed": "OCc1ccc2cc[c]cc2c1 + [H]", "bond_dissociation_enthalpy_kcal_per_mol": 112.8}
{"bond": "C-H", "radicals_formed": "OCc1ccc2ccc[c]c2c1 + [H]", "bond_dissociation_enthalpy_kcal_per_mol": 113.1}
{"bond": "C-H", "radicals_formed": "OCc1[c]c2ccccc2cc1 + [H]", "bond_dissociation_enthalpy_kcal_per_mol": 113.2}

O=C(O)c1cccc(Nc2cccc(OC(=O)n3cnnn3)c2)c1

{"bond": "C-O", "radicals_formed": "O=[C]c1cccc(Nc2cccc(OC(=O)n3cnnn3)c2)c1 + [OH]", "bond_dissociation_enthalpy_kcal_per_mol": 109.7}
{"bond": "C-C", "radicals_formed": "O=[C]O + O=C(Oc1cccc(Nc2c[c]ccc2)c1)n1cnnn1", "bond_dissociation_enthalpy_kcal_per_mol": 106.7}
{"bond": "C-N", "radicals_formed": "O=C(O)c1c[c]ccc1 + [NH]c1cccc(OC(=O)n2cnnn2)c1", "bond_dissociation_enthalpy_kcal_per_mol": 90.8}
{"bond": "C-N", "radicals_formed": "[NH]c1cccc(C(=O)O)c1 + O=C(Oc1c[c]ccc1)n1cnnn1", "bond_dissociation_enthalpy_kcal_per_mol": 90.8}
{"bond": "C-O", "radicals_formed": "O=C(O)c1cccc(Nc2c[c]ccc2)c1 + [O]C(=O)n1cnnn1", "bond_dissociation_enthalpy_kcal_per_mol": 105.2}
{"bond": "C-O", "radicals_formed": "[O]c1cccc(Nc2cccc(C(=O)O)c2)c1 + O=[C]n1cnnn1", "bond_dissociation_enthalpy_kcal_per_mol": 79.4}
{"bond": "C-N", "radicals_formed": "O=[C]Oc1cccc(Nc2cccc(C(=O)O)c2)c1 + C1=NN=N[N]1", "bond_dissociation_enthalpy_kcal_per_mol": 98.5}
{"bond": "O-H", "radicals_formed": "[O]C(=O)c1cccc(Nc2cccc(OC(=O)n3cnnn3)c2)c1 + [H]", "bond_dissociation_enthalpy_kcal_per_mol": 109.6}
{"bond": "C-H", "radicals_formed": "O=C(O)c1[c]ccc(Nc2cccc(OC(=O)n3cnnn3)c2)c1 + [H]", "bond_dissociation_enthalpy_kcal_per_mol": 115.4}
{"bond": "C-H", "radicals_formed": "O=C(O)c1c[c]cc(Nc2cccc(OC(=O)n3cnnn3)c2)c1 + [H]", "bond_dissociation_enthalpy_kcal_per_mol": 112.9}
{"bond": "C-H", "radicals_formed": "O=C(O)c1cc[c]c(Nc2cccc(OC(=O)n3cnnn3)c2)c1 + [H]", "bond_dissociation_enthalpy_kcal_per_mol": 112.4}
{"bond": "N-H", "radicals_formed": "O=C(O)c1cccc([N]c2cccc(OC(=O)n3cnnn3)c2)c1 + [H]", "bond_dissociation_enthalpy_kcal_per_mol": 86.4}
{"bond": "C-H", "radicals_formed": "O=C(O)c1cccc(Nc2[c]ccc(OC(=O)n3cnnn3)c2)c1 + [H]", "bond_dissociation_enthalpy_kcal_per_mol": 114.3}
{"bond": "C-H", "radicals_formed": "O=C(O)c1cccc(Nc2c[c]cc(OC(=O)n3cnnn3)c2)c1 + [H]", "bond_dissociation_enthalpy_kcal_per_mol": 113.3}
{"bond": "C-H", "radicals_formed": "O=C(O)c1cccc(Nc2cc[c]c(OC(=O)n3cnnn3)c2)c1 + [H]", "bond_dissociation_enthalpy_kcal_per_mol": 116.3}
{"bond": "C-H", "radicals_formed": "O=C(O)c1cccc(Nc2cccc(OC(=O)n3[c]nnn3)c2)c1 + [H]", "bond_dissociation_enthalpy_kcal_per_mol": 121.9}
{"bond": "C-H", "radicals_formed": "O=C(O)c1cccc(Nc2[c]c(OC(=O)n3cnnn3)ccc2)c1 + [H]", "bond_dissociation_enthalpy_kcal_per_mol": 112.4}
{"bond": "C-H", "radicals_formed": "O=C(O)c1[c]c(Nc2cccc(OC(=O)n3cnnn3)c2)ccc1 + [H]", "bond_dissociation_enthalpy_kcal_per_mol": 112.8}

CC(=O)NC1C=N1

{"bond": "C-C", "radicals_formed": "[CH3] + O=[C]NC1C=N1", "bond_dissociation_enthalpy_kcal_per_mol": 89.0}
{"bond": "C-N", "radicals_formed": "CC([NH])=O + [CH]1C=N1", "bond_dissociation_enthalpy_kcal_per_mol": 102.9}
{"bond": "C-H", "radicals_formed": "[CH2]C(=O)NC1C=N1 + [H]", "bond_dissociation_enthalpy_kcal_per_mol": 98.4}
{"bond": "C-H", "radicals_formed": "CC(=O)N[C]1C=N1 + [H]", "bond_dissociation_enthalpy_kcal_per_mol": 103.3}
{"bond": "C-H", "radicals_formed": "CC(=O)NC1[C]=N1 + [H]", "bond_dissociation_enthalpy_kcal_per_mol": 96.8}

C#CCC(CC(F)F)N=O

{"bond": "C-C", "radicals_formed": "C#C[CH2] + O=N[CH]CC(F)F", "bond_dissociation_enthalpy_kcal_per_mol": 47.7}
{"bond": "C-C", "radicals_formed": "C#CC[CH]N=O + [CH2]C(F)F", "bond_dissociation_enthalpy_kcal_per_mol": 61.1}
{"bond": "C-C", "radicals_formed": "C#CCC([CH2])N=O + F[CH]F", "bond_dissociation_enthalpy_kcal_per_mol": 92.8}
{"bond": "C-F", "radicals_formed": "C#CCC(C[CH]F)N=O + [F]", "bond_dissociation_enthalpy_kcal_per_mol": 120.8}
{"bond": "C-N", "radicals_formed": "C#CC[CH]CC(F)F + [N]=O", "bond_dissociation_enthalpy_kcal_per_mol": 39.1}
{"bond": "C-H", "radicals_formed": "[C]#CCC(CC(F)F)N=O + [H]", "bond_dissociation_enthalpy_kcal_per_mol": 133.8}
{"bond": "C-H", "radicals_formed": "C#C[CH]C(CC(F)F)N=O + [H]", "bond_dissociation_enthalpy_kcal_per_mol": 88.0}
{"bond": "C-H", "radicals_formed": "C#CC[C](CC(F)F)N=O + [H]", "bond_dissociation_enthalpy_kcal_per_mol": 68.7}
{"bond": "C-H", "radicals_formed": "C#CCC(C[C](F)F)N=O + [H]", "bond_dissociation_enthalpy_kcal_per_mol": 101.0}

NC(=O)C1=CC2CCC1C2

{"bond": "C-N", "radicals_formed": "[NH2] + O=[C]C1=CC2CCC1C2", "bond_dissociation_enthalpy_kcal_per_mol": 97.6}
{"bond": "C-C", "radicals_formed": "N[C]=O + [C]1=CC2CCC1C2", "bond_dissociation_enthalpy_kcal_per_mol": 104.1}
{"bond": "N-H", "radicals_formed": "[NH]C(=O)C1=CC2CCC1C2 + [H]", "bond_dissociation_enthalpy_kcal_per_mol": 110.5}
{"bond": "C-H", "radicals_formed": "NC(=O)C1=[C]C2CCC1C2 + [H]", "bond_dissociation_enthalpy_kcal_per_mol": 113.0}
{"bond": "C-H", "radicals_formed": "NC(=O)C1=C[C]2CCC1C2 + [H]", "bond_dissociation_enthalpy_kcal_per_mol": 108.2}
{"bond": "C-H", "radicals_formed": "NC(=O)C1=CC2[CH]CC1C2 + [H]", "bond_dissociation_enthalpy_kcal_per_mol": 99.1}
{"bond": "C-H", "radicals_formed": "NC(=O)C1=CC2C[CH]C1C2 + [H]", "bond_dissociation_enthalpy_kcal_per_mol": 99.6}
{"bond": "C-H", "radicals_formed": "NC(=O)C1=CC2CC[C]1C2 + [H]", "bond_dissociation_enthalpy_kcal_per_mol": 108.0}
{"bond": "C-H", "radicals_formed": "NC(=O)C1=CC2[CH]C1CC2 + [H]", "bond_dissociation_enthalpy_kcal_per_mol": 105.2}

C=CCC(=O)CC=O

{"bond": "C-C", "radicals_formed": "[CH]=C + [CH2]C(=O)CC=O", "bond_dissociation_enthalpy_kcal_per_mol": 93.7}
{"bond": "C-C", "radicals_formed": "[CH2]C=C + O=[C]CC=O", "bond_dissociation_enthalpy_kcal_per_mol": 69.1}
{"bond": "C-C", "radicals_formed": "C=CC[C]=O + [CH2]C=O", "bond_dissociation_enthalpy_kcal_per_mol": 74.8}
{"bond": "C-C", "radicals_formed": "[CH2]C(=O)CC=C + [CH]=O", "bond_dissociation_enthalpy_kcal_per_mol": 75.8}
{"bond": "C-H", "radicals_formed": "[CH]=CCC(=O)CC=O + [H]", "bond_dissociation_enthalpy_kcal_per_mol": 111.6}
{"bond": "C-H", "radicals_formed": "C=[C]CC(=O)CC=O + [H]", "bond_dissociation_enthalpy_kcal_per_mol": 108.0}
{"bond": "C-H", "radicals_formed": "C=C[CH]C(=O)CC=O + [H]", "bond_dissociation_enthalpy_kcal_per_mol": 80.0}
{"bond": "C-H", "radicals_formed": "C=CCC(=O)[CH]C=O + [H]", "bond_dissociation_enthalpy_kcal_per_mol": 89.4}
{"bond": "C-H", "radicals_formed": "C=CCC(=O)C[C]=O + [H]", "bond_dissociation_enthalpy_kcal_per_mol": 88.8}